Enthalpies of homolysis, calculated (gas phase, 298.15 K, ±3 kJ/mol)

**FC(F)(F)c1ccc(C2CCCC2)cc1 ((4-(trifluoromethyl)phenyl)cyclopentane)**

bond,radicals formed,enthalpy of homolysis (kJ/mol)
C-F,[F] (fluorine atom) + F[C](F)c1ccc(C2CCCC2)cc1,500
C-C,F[C](F)F + [c]1ccc(C2CCCC2)cc1,465
C-C,FC(F)(F)c1cc[c]cc1 + [CH]1CCCC1,418
C-H,FC(F)(F)c1[c]cc(C2CCCC2)cc1 + [H] (hydrogen atom),476
C-H,FC(F)(F)c1c[c]c(C2CCCC2)cc1 + [H] (hydrogen atom),471
C-H,FC(F)(F)c1ccc([C]2CCCC2)cc1 + [H] (hydrogen atom),346
C-H,FC(F)(F)c1ccc(C2[CH]CCC2)cc1 + [H] (hydrogen atom),402
C-H,FC(F)(F)c1ccc(C2C[CH]CC2)cc1 + [H] (hydrogen atom),403

**Fc1cccc(OCBr)c1**

bond,radicals formed,enthalpy of homolysis (kJ/mol)
C-F,[F] (fluorine atom) + BrCOc1c[c]ccc1,528
C-O,Fc1c[c]ccc1 + [O]CBr,418
C-O,[O]c1cccc(F)c1 + [CH2]Br,279
C-Br,[CH2]Oc1cccc(F)c1 + [Br] (bromine atom),285
C-H,Fc1[c]ccc(OCBr)c1 + [H] (hydrogen atom),486
C-H,Fc1c[c]cc(OCBr)c1 + [H] (hydrogen atom),474
C-H,Fc1cc[c]c(OCBr)c1 + [H] (hydrogen atom),476
C-H,Fc1cccc(O[CH]Br)c1 + [H] (hydrogen atom),407
C-H,Fc1[c]c(OCBr)ccc1 + [H] (hydrogen atom),484

**N#CCc1ccc(-c2ccc([N+](=O)[O-])cc2)cc1**

bond,radicals formed,enthalpy of homolysis (kJ/mol)
C-C,[C]#N + [CH2]c1ccc(-c2ccc([N+](=O)[O-])cc2)cc1,446
C-C,[CH2]C#N + O=[N+]([O-])c1ccc(-c2cc[c]cc2)cc1,399
C-C,N#CCc1cc[c]cc1 + O=[N+]([O-])c1cc[c]cc1,498
C-H,N#C[CH]c1ccc(-c2ccc([N+](=O)[O-])cc2)cc1 + [H] (hydrogen atom),343
C-H,N#CCc1[c]cc(-c2ccc([N+](=O)[O-])cc2)cc1 + [H] (hydrogen atom),473
C-H,N#CCc1c[c]c(-c2ccc([N+](=O)[O-])cc2)cc1 + [H] (hydrogen atom),472
C-H,N#CCc1ccc(-c2[c]cc([N+](=O)[O-])cc2)cc1 + [H] (hydrogen atom),474
C-H,N#CCc1ccc(-c2c[c]c([N+](=O)[O-])cc2)cc1 + [H] (hydrogen atom),484
C-N,N#CCc1ccc(-c2cc[c]cc2)cc1 + O=[N+][O-],311